## Conformers of CN(C)CC[C@H](Cl)c1ccc(F)cc1, calculated (gas phase, atoms numbered as in the SMILES, hydrogens last, ±0.004 eV)

conformer	shape	energy above the lowest (eV)
1	C1-N2-C4-C5 68°; N2-C4-C5-C6 53°; C4-C5-C6-Cl7 -179°; C5-C6-C8-C9 -108°	0.000
2	C1-N2-C4-C5 164°; N2-C4-C5-C6 -57°; C4-C5-C6-Cl7 -65°; C5-C6-C8-C9 62°	0.036
3	C1-N2-C4-C5 169°; N2-C4-C5-C6 -175°; C4-C5-C6-Cl7 -176°; C5-C6-C8-C9 -123°	0.097
4	C1-N2-C4-C5 69°; N2-C4-C5-C6 175°; C4-C5-C6-Cl7 -64°; C5-C6-C8-C9 -119°	0.100
5	C1-N2-C4-C5 68°; N2-C4-C5-C6 170°; C4-C5-C6-Cl7 -175°; C5-C6-C8-C9 56°	0.102